Acidities of Nc1ccc(C=COc2ccccc2)cc1 (calculated, gas phase, 298.15 K, from a machine-learned potential, ±3 kJ/mol)

ion formed,atom,deprotonation enthalpy (kJ/mol)
[NH-]c1ccc(C=COc2ccccc2)cc1,N,1505.6